## Calculated enthalpies of isomers (isolated molecules, 298.15 K)

### C10H22N2O (±1 kJ/mol)

| isomer | enthalpy above the lowest of these (kJ/mol) |
| --- | --- |
| CN(C)[C@@H](CCO)[C@@H]1CCCCN1 | 15 |
| CN(C)[C@@H](CCO)[C@H]1CCCCN1 | 0 |

### C8H11NO4 (±1 kJ/mol)

| isomer | enthalpy above the lowest of these (kJ/mol) |
| --- | --- |
| NC(=O)[C@@H]1CCC(=O)[C@H](C(=O)O)C1 | 5 |
| NC(=O)[C@@H]1CCC(=O)[C@@H](C(=O)O)C1 | 0 |

### C20H14N2 (±1.3 kJ/mol)

| isomer | enthalpy above the lowest of these (kJ/mol) |
| --- | --- |
| C(=N/c1ccc2ccccc2c1)/c1cccc2cccnc12 | 19 |
| C(=N\c1ccc2ccccc2c1)/c1cccc2cccnc12 | 0 |

### C4H10OSi (±0.7 kJ/mol)

| isomer | enthalpy above the lowest of these (kJ/mol) |
| --- | --- |
| CCO/C=C\[SiH3] | 10 |
| CCO/C=C/[SiH3] | 0 |

### C10H12N2O (±1 kJ/mol)

| isomer | enthalpy above the lowest of these (kJ/mol) |
| --- | --- |
| O/N=C\C1(Nc2ccccc2)CC1 | 5 |
| O/N=C/C1(Nc2ccccc2)CC1 | 0 |

### C7H13N3O2 (±2 kJ/mol)

| isomer | enthalpy above the lowest of these (kJ/mol) |
| --- | --- |
| CC(=O)N[C@@H]1CCN(N)C(=O)C1 | 110 |
| NC[C@@H]1CCN(C(N)=O)C(=O)C1 | 0 |